## Conformers (computed, isolated molecules, atoms numbered as in the SMILES, hydrogens last, ±0.4 kJ/mol)

### CCO[C@H]1[C@H]2CCCCC[C@]2(O)CC[C@H]1[Si](C)(C)C

{"conformer": "1", "shape": "C1-C2-O3-C4 -173°; C2-O3-C4-C5 104°; C10-C11-O12-H37 159°; C14-C15-Si16-C17 179°; O3 on C4 axial; C6 on C5 equatorial; C10 on C11 equatorial; O12 on C11 axial; Si16 on C15 equatorial; hydrogen bond O12-H···O3 1.84 Å", "relative_energy_kj_per_mol": 0.0}
{"conformer": "2", "shape": "C1-C2-O3-C4 -175°; C2-O3-C4-C5 110°; C10-C11-O12-H37 159°; C14-C15-Si16-C17 179°; O3 on C4 axial; C6 on C5 equatorial; C10 on C11 equatorial; O12 on C11 axial; Si16 on C15 equatorial; hydrogen bond O12-H···O3 1.85 Å", "relative_energy_kj_per_mol": 2.3}
{"conformer": "3", "shape": "C1-C2-O3-C4 -83°; C2-O3-C4-C5 130°; C10-C11-O12-H37 158°; C14-C15-Si16-C17 54°; O3 on C4 axial; C6 on C5 equatorial; C10 on C11 equatorial; O12 on C11 axial; Si16 on C15 equatorial; hydrogen bond O12-H···O3 1.84 Å", "relative_energy_kj_per_mol": 9.7}

### CCO[C@H]1[C@@H]([Si](C)(C)C)CC[C@@]2(O)CCCCC[C@H]12

{"conformer": "1", "shape": "C1-C2-O3-C4 172°; C2-O3-C4-C5 83°; C4-C5-Si6-C7 -84°; C11-C12-O13-H40 63°; O3 on C4 equatorial; Si6 on C5 axial; O13 on C12 axial; C14 on C12 equatorial; C18 on C19 equatorial", "relative_energy_kj_per_mol": 0.0}
{"conformer": "2", "shape": "C1-C2-O3-C4 174°; C2-O3-C4-C5 83°; C4-C5-Si6-C7 37°; C11-C12-O13-H40 57°; O3 on C4 equatorial; Si6 on C5 axial; O13 on C12 axial; C14 on C12 equatorial; C18 on C19 equatorial", "relative_energy_kj_per_mol": 1.5}
{"conformer": "3", "shape": "C1-C2-O3-C4 -68°; C2-O3-C4-C5 109°; C4-C5-Si6-C7 -85°; C11-C12-O13-H40 60°; O3 on C4 equatorial; Si6 on C5 axial; O13 on C12 axial; C14 on C12 equatorial; C18 on C19 equatorial", "relative_energy_kj_per_mol": 3.2}
{"conformer": "4", "shape": "C1-C2-O3-C4 -71°; C2-O3-C4-C5 114°; C4-C5-Si6-C7 -84°; C11-C12-O13-H40 56°; O3 on C4 equatorial; Si6 on C5 axial; O13 on C12 axial; C14 on C12 equatorial; C18 on C19 equatorial", "relative_energy_kj_per_mol": 6.4}
{"conformer": "5", "shape": "C1-C2-O3-C4 83°; C2-O3-C4-C5 90°; C4-C5-Si6-C7 -84°; C11-C12-O13-H40 64°; O3 on C4 equatorial; Si6 on C5 axial; O13 on C12 axial; C14 on C12 equatorial; C18 on C19 equatorial", "relative_energy_kj_per_mol": 12.0}

### CS(=O)(=O)c1cc(S(C)(=O)=O)on1

{"conformer": "1", "shape": "C1-S2-C5-C6 161°; C6-C7-S8-C9 115°", "relative_energy_kj_per_mol": 0.0}
{"conformer": "2", "shape": "C1-S2-C5-C6 -177°; C6-C7-S8-C9 118°", "relative_energy_kj_per_mol": 0.3}

### C=CCCC(=O)C(=O)CC(N)=O

{"conformer": "1", "shape": "C1-C2-C3-C4 -115°; C2-C3-C4-C5 -69°; C3-C4-C5-O6 -5°; C4-C5-C7-O8 -32°; C5-C7-C9-C10 -61°", "relative_energy_kj_per_mol": 0.0}
{"conformer": "2", "shape": "C1-C2-C3-C4 -2°; C2-C3-C4-C5 75°; C3-C4-C5-O6 9°; C4-C5-C7-O8 -25°; C5-C7-C9-C10 -58°", "relative_energy_kj_per_mol": 0.0}
{"conformer": "3", "shape": "C1-C2-C3-C4 -118°; C2-C3-C4-C5 -70°; C3-C4-C5-O6 -5°; C4-C5-C7-O8 -30°; C5-C7-C9-C10 -59°", "relative_energy_kj_per_mol": 0.1}
{"conformer": "4", "shape": "C1-C2-C3-C4 -118°; C2-C3-C4-C5 -178°; C3-C4-C5-O6 1°; C4-C5-C7-O8 29°; C5-C7-C9-C10 59°", "relative_energy_kj_per_mol": 0.1}
{"conformer": "5", "shape": "C1-C2-C3-C4 0°; C2-C3-C4-C5 -179°; C3-C4-C5-O6 110°; C4-C5-C7-O8 -25°; C5-C7-C9-C10 -57°", "relative_energy_kj_per_mol": 2.0}